Isomers (calculated, isolated molecules, 298.15 K)

C13H20FNS (±0.011 eV):

isomer,relative enthalpy (eV)
C[C@H]1N[C@H]2[C@@H]1CSC[C@]2(F)C#CC(C)(C)C,0.000
C[C@H]1N[C@H]2[C@@H]1CSC[C@@]2(F)C#CC(C)(C)C,0.036
C[C@H]1N[C@H]2[C@H]1CSC[C@@]2(F)C#CC(C)(C)C,0.230
C[C@H]1N[C@H]2[C@H]1CSC[C@]2(F)C#CC(C)(C)C,0.290

C3H2BrNO (±0.013 eV):

isomer,relative enthalpy (eV)
N#CC(=O)CBr,0.000
Brc1ccon1,0.864
Brc1ccno1,0.884
N#C[C@H]1O[C@@H]1Br,0.933

C7H13N3 (±0.02 eV):

isomer,relative enthalpy (eV)
CC(C)c1cc(CN)n[nH]1,0.000
CCc1cc(N(C)C)n[nH]1,0.371

C12H18OS (±0.03 eV):

isomer,relative enthalpy (eV)
CSc1cccc(OCC(C)(C)C)c1,0.000
CSCOc1cccc(C(C)(C)C)c1,0.139
CCOc1cccc(SC)c1C(C)C,0.177
C[S@](=O)c1cccc(CC(C)(C)C)c1,0.287
COc1cccc(SC)c1C(C)(C)C,0.733
C#C[C@H]1CCC[C@@H]2SCC[C@]12CCO,1.425

C10H13ClF3N3O2S (±0.013 eV):

isomer,relative enthalpy (eV)
CN(c1onnc1Cl)[C@H]1CCSC[C@@H]1COC(F)(F)F,0.000
CN(c1onnc1Cl)[C@H]1CCSC[C@H]1COC(F)(F)F,0.104

C11H12O3 (±0.01 eV):

isomer,relative enthalpy (eV)
C=CC[C@H]1COC(=O)[C@H]1c1ccco1,0.000
C=CC[C@H]1COC(=O)[C@@H]1c1ccco1,0.004

C9H8O3 (±0.01 eV):

isomer,relative enthalpy (eV)
O=C(O)/C=C/Oc1ccccc1,0.000
O=C(O)/C=C\Oc1ccccc1,0.147

C14H14FNO (±0.03 eV):

isomer,relative enthalpy (eV)
N[C@](O)(Cc1ccccc1)c1ccc(F)cc1,0.000
OC[C@H](Cc1ccc(F)cc1)c1ccncc1,0.522
Nc1ccc([C@H](F)COc2ccccc2)cc1,0.545
CC(=O)N[C@@H]1C=C[C@@H](c2ccc(F)cc2)C=C1,0.650
COc1ccc([C@H](F)Cc2ccncc2)cc1,0.764
CC(=O)N/C=C/C=C/C=C/c1ccc(F)cc1,0.977